# Effects of one substituent (calculated, gas phase, 298.15 K, machine-learned potential, ±0.02 eV)

## Bond dissociation enthalpy

substituent: molecule, product, bond dissociation enthalpy (eV)
- isopropyl: COP(=O)(OC)OC(C)CCC(C)C, COP(=O)(OC)O[CH]CCC(C)C + [CH3], 3.931
- cyclopropyl: COP(=O)(OC)OC(C)CCC1CC1, COP(=O)(OC)O[CH]CCC1CC1 + [CH3], 3.948
- H: CCC(C)OP(=O)(OC)OC, CC[CH]OP(=O)(OC)OC + [CH3], 3.953
- ethynyl: C#CCCC(C)OP(=O)(OC)OC, C#CCC[CH]OP(=O)(OC)OC + [CH3], 3.953
- tert-butyl: COP(=O)(OC)OC(C)CCC(C)(C)C, COP(=O)(OC)O[CH]CCC(C)(C)C + [CH3], 3.959
- carboxy: COP(=O)(OC)OC(C)CCC(=O)O, COP(=O)(OC)O[CH]CCC(=O)O + [CH3], 3.969
- nitro: COP(=O)(OC)OC(C)CC[N+](=O)[O-], COP(=O)(OC)O[CH]CC[N+](=O)[O-] + [CH3], 3.985
- hydroxy: COP(=O)(OC)OC(C)CCO, COP(=O)(OC)O[CH]CCO + [CH3], 3.991

## Proton affinity

substituent: molecule, product, proton affinity (eV)
- cyano: N#CC1CCNC1, N#CC1CC[NH2+]C1, 9.394
- nitro: O=[N+]([O-])C1CCNC1, O=[N+]([O-])C1CC[NH2+]C1, 9.513
- trifluoromethyl: FC(F)(F)C1CCNC1, FC(F)(F)C1CC[NH2+]C1, 9.546
- bromo: BrC1CCNC1, BrC1CC[NH2+]C1, 9.652
- fluoro: FC1CCNC1, FC1CC[NH2+]C1, 9.657
- chloro: ClC1CCNC1, ClC1CC[NH2+]C1, 9.694
- ethynyl: C#CC1CCNC1, C#CC1CC[NH2+]C1, 9.801
- mercapto: SC1CCNC1, SC1CC[NH2+]C1, 9.821
- methylsulfonyl: CS(=O)(=O)C1CCNC1, CS(=O)(=O)C1CC[NH2+]C1, 9.822
- H: C1CCNC1, C1CC[NH2+]C1, 9.844
- hydroxy: OC1CCNC1, OC1CC[NH2+]C1, 9.873
- formyl: O=CC1CCNC1, O=CC1CC[NH2+]C1, 9.877
- carboxy: O=C(O)C1CCNC1, O=C(O)C1CC[NH2+]C1, 9.909
- vinyl: C=CC1CCNC1, C=CC1CC[NH2+]C1, 9.911
- methyl: CC1CCNC1, CC1CC[NH2+]C1, 9.914
- ethyl: CCC1CCNC1, CCC1CC[NH2+]C1, 9.925
- cyclopropyl: C1CC(C2CC2)CN1, C1CC(C2CC2)C[NH2+]1, 9.939
- isopropyl: CC(C)C1CCNC1, CC(C)C1CC[NH2+]C1, 9.943
- methylthio: CSC1CCNC1, CSC1CC[NH2+]C1, 9.944
- phenyl: c1ccc(C2CCNC2)cc1, c1ccc(C2CC[NH2+]C2)cc1, 9.957
- methoxy: COC1CCNC1, COC1CC[NH2+]C1, 9.959
- tert-butyl: CC(C)(C)C1CCNC1, CC(C)(C)C1CC[NH2+]C1, 9.970
- acetoxy: CC(=O)OC1CCNC1, CC(=O)OC1CC[NH2+]C1, 10.049
- dimethylamino: CN(C)C1CCNC1, CN(C)C1CC[NH2+]C1, 10.055
- methoxycarbonyl: COC(=O)C1CCNC1, COC(=O)C1CC[NH2+]C1, 10.068
- acetyl: CC(=O)C1CCNC1, CC(=O)C1CC[NH2+]C1, 10.070
- amino: NC1CCNC1, NC1CC[NH2+]C1, 10.108
- carbamoyl: NC(=O)C1CCNC1, NC(=O)C1CC[NH2+]C1, 10.129
- hydroxymethyl: OCC1CCNC1, OCC1CC[NH2+]C1, 10.145
- benzyl: c1ccc(CC2CCNC2)cc1, c1ccc(CC2CC[NH2+]C2)cc1, 10.188
- acetamido: CC(=O)NC1CCNC1, CC(=O)NC1CC[NH2+]C1, 10.342
- aminomethyl: NCC1CCNC1, NCC1CC[NH2+]C1, 10.372

substituent: molecule, product, proton affinity (eV)
- cyano: CC(=O)OOCC#N, CC(=[OH+])OOCC#N, 8.203
- trifluoromethyl: CC(=O)OOCC(F)(F)F, CC(=[OH+])OOCC(F)(F)F, 8.342
- trifluoromethoxy: CC(=O)OOCOC(F)(F)F, CC(=[OH+])OOCOC(F)(F)F, 8.344
- fluoro: CC(=O)OOCF, CC(=[OH+])OOCF, 8.351
- 4-(trifluoromethyl)phenyl: CC(=O)OOCc1ccc(C(F)(F)F)cc1, CC(=[OH+])OOCc1ccc(C(F)(F)F)cc1, 8.371
- carbamoyl: CC(=O)OOCC(N)=O, CC(=[OH+])OOCC(N)=O, 8.490
- 4-nitrophenyl: CC(=O)OOCc1ccc([N+](=O)[O-])cc1, CC(=[OH+])OOCc1ccc([N+](=O)[O-])cc1, 8.490
- cyanomethyl: CC(=O)OOCCC#N, CC(=[OH+])OOCCC#N, 8.505
- 4-cyanophenyl: CC(=O)OOCc1ccc(C#N)cc1, CC(=[OH+])OOCc1ccc(C#N)cc1, 8.511
- hydroxy: CC(=O)OOCO, CC(=[OH+])OOCO, 8.517
- methoxymethyl: COCCOOC(C)=O, COCCOOC(C)=[OH+], 8.582
- 4-pyridyl: CC(=O)OOCc1ccncc1, CC(=[OH+])OOCc1ccncc1, 8.587
- ethynyl: C#CCOOC(C)=O, C#CCOOC(C)=[OH+], 8.606
- methylsulfonyl: CC(=O)OOCS(C)(=O)=O, CC(=[OH+])OOCS(C)(=O)=O, 8.630
- dihydroxyboryl: CC(=O)OOCB(O)O, CC(=[OH+])OOCB(O)O, 8.631
- isopropenyl: C=C(C)COOC(C)=O, C=C(C)COOC(C)=[OH+], 8.675
- dimethylphosphino: CC(=O)OOCP(C)C, CC(=[OH+])OOCP(C)C, 8.683
- ethyl: CCCOOC(C)=O, CCCOOC(C)=[OH+], 8.691
- oxiranyl: CC(=O)OOCC1CO1, CC(=[OH+])OOCC1CO1, 8.693
- isopropyl: CC(=O)OOCC(C)C, CC(=[OH+])OOCC(C)C, 8.709
- 4-chlorophenyl: CC(=O)OOCc1ccc(Cl)cc1, CC(=[OH+])OOCc1ccc(Cl)cc1, 8.714
- 4-fluorophenyl: CC(=O)OOCc1ccc(F)cc1, CC(=[OH+])OOCc1ccc(F)cc1, 8.726
- cyclobutyl: CC(=O)OOCC1CCC1, CC(=[OH+])OOCC1CCC1, 8.738
- propynyl: CC#CCOOC(C)=O, CC#CCOOC(C)=[OH+], 8.758
- phenoxy: CC(=O)OOCOc1ccccc1, CC(=[OH+])OOCOc1ccccc1, 8.761
- propargyl: C#CCCOOC(C)=O, C#CCCOOC(C)=[OH+], 8.782
- allyl: C=CCCOOC(C)=O, C=CCCOOC(C)=[OH+], 8.792
- acetoxy: CC(=O)OCOOC(C)=O, CC(=O)OCOOC(C)=[OH+], 8.792
- 2-thienyl: CC(=O)OOCc1cccs1, CC(=[OH+])OOCc1cccs1, 8.816
- 2-furyl: CC(=O)OOCc1ccco1, CC(=[OH+])OOCc1ccco1, 8.816
- hydroxymethyl: CC(=O)OOCCO, CC(=[OH+])OOCCO, 8.854
- 4-methylphenyl: CC(=O)OOCc1ccc(C)cc1, CC(=[OH+])OOCc1ccc(C)cc1, 8.899
- benzyl: CC(=O)OOCCc1ccccc1, CC(=[OH+])OOCCc1ccccc1, 8.923
- 4-methoxyphenyl: COc1ccc(COOC(C)=O)cc1, COc1ccc(COOC(C)=[OH+])cc1, 8.937
- 4-aminophenyl: CC(=O)OOCc1ccc(N)cc1, CC(=[OH+])OOCc1ccc(N)cc1, 9.015
- 2-hydroxyethyl: CC(=O)OOCCCO, CC(=[OH+])OOCCCO, 9.144
- carboxymethyl: CC(=O)OOCCC(=O)O, CC(=[OH+])OOCCC(=O)O, 9.150